**Computed deprotonation enthalpies of COC(=O)C1CC(Br)CO1 (isolated molecules, 298.15 K, ±2 kJ/mol)**

ion formed: atom | deprotonation enthalpy (kJ/mol)
- COC(=O)[C-]1CC(Br)CO1: C | 1536